## Mushroom cut from diamond, C40H40, heated, 1.5 ps at each temperature, calculated

temperature (K)  bonds left from before heating  pieces  outcome
300              100%                            1       holds its shape
700              100%                            1       holds its shape
1100             100%                            1       holds its shape
1600             100%                            1       holds its shape
2200             100%                            1       holds its shape